Calculated vibrations (gas phase, harmonic)

COC(=O)O/N=C(/OC[C@@](O)(Cl)/C=N/O)c1cnc(C)nn1, C10H12ClN5O6:

Frequencies (harmonic, cm-1): 21, 32, 35, 39, 51, 56, 71, 79, 93, 110, 131, 139, 158, 171, 181, 200, 218, 252, 280, 315, 330, 342, 351, 370, 383, 387, 409, 412, 447, 450, 502, 520, 576, 605, 639, 665, 695, 708, 715, 744, 784, 793, 802, 856, 901, 955, 965, 970, 992, 1004, 1011, 1035, 1042, 1070, 1072, 1090, 1125, 1150, 1190, 1210, 1214, 1231, 1283, 1306, 1312, 1322, 1330, 1377, 1400, 1415, 1440, 1455, 1466, 1485, 1488, 1489, 1500, 1503, 1510, 1554, 1610, 1698, 1707, 1841, 3059, 3073, 3081, 3130, 3159, 3160, 3173, 3185, 3193, 3194, 3614, 3840
Zero-point energy: 152.5 kcal/mol
Entropy at 298.15 K (vibrations below 60 cm^-1 counted as 60): 664.2 J/(mol K)
Rotational constants (GHz): 0.307, 0.166, 0.118

COC(=O)O/N=C(/OC[C@@](O)(Cl)/C=N\O)c1cnc(C)nn1, C10H12ClN5O6:

Frequencies (harmonic, cm-1): 18, 24, 28, 34, 41, 48, 66, 73, 83, 116, 134, 146, 164, 173, 184, 212, 236, 246, 289, 310, 321, 359, 361, 376, 379, 380, 385, 439, 453, 462, 511, 544, 585, 599, 639, 662, 703, 719, 738, 779, 782, 794, 800, 856, 869, 920, 938, 964, 966, 976, 1002, 1015, 1027, 1070, 1073, 1087, 1124, 1135, 1191, 1198, 1230, 1260, 1301, 1306, 1321, 1334, 1352, 1376, 1382, 1405, 1435, 1459, 1465, 1482, 1484, 1489, 1495, 1499, 1510, 1553, 1610, 1692, 1704, 1843, 3059, 3072, 3105, 3129, 3157, 3172, 3177, 3190, 3190, 3191, 3723, 3854
Zero-point energy: 152.7 kcal/mol
Entropy at 298.15 K (vibrations below 60 cm^-1 counted as 60): 663.3 J/(mol K)
Rotational constants (GHz): 0.297, 0.166, 0.123

COC(=O)O/N=C(\OC[C@@](O)(Cl)/C=N/O)c1cnc(C)nn1, C10H12ClN5O6:

Frequencies (harmonic, cm-1): 19, 31, 36, 40, 49, 58, 74, 79, 88, 99, 135, 141, 170, 190, 194, 216, 231, 240, 259, 298, 316, 328, 346, 356, 367, 398, 411, 417, 423, 445, 463, 502, 525, 563, 596, 639, 664, 706, 717, 735, 789, 792, 838, 874, 910, 963, 976, 982, 989, 1007, 1028, 1040, 1073, 1073, 1076, 1098, 1120, 1140, 1189, 1191, 1229, 1250, 1273, 1285, 1301, 1309, 1317, 1377, 1399, 1420, 1423, 1464, 1467, 1483, 1489, 1492, 1499, 1500, 1510, 1556, 1610, 1685, 1701, 1860, 3059, 3071, 3101, 3128, 3157, 3162, 3171, 3180, 3189, 3200, 3716, 3837
Zero-point energy: 152.4 kcal/mol
Entropy at 298.15 K (vibrations below 60 cm^-1 counted as 60): 665.9 J/(mol K)
Rotational constants (GHz): 0.275, 0.191, 0.123

CCC(=O)NCC(C)C, C7H15NO:

Frequencies (harmonic, cm-1): 24, 52, 61, 78, 210, 213, 228, 248, 284, 310, 319, 397, 414, 422, 542, 605, 714, 809, 830, 841, 932, 941, 967, 985, 1014, 1071, 1107, 1127, 1164, 1188, 1205, 1244, 1296, 1305, 1344, 1380, 1390, 1402, 1413, 1415, 1425, 1474, 1479, 1496, 1501, 1503, 1511, 1515, 1519, 1552, 1742, 3023, 3026, 3040, 3043, 3051, 3053, 3085, 3096, 3101, 3109, 3112, 3116, 3125, 3146, 3668
Zero-point energy: 135.8 kcal/mol
Entropy at 298.15 K (vibrations below 60 cm^-1 counted as 60): 439.3 J/(mol K)
Rotational constants (GHz): 3.869, 0.723, 0.672

c1ccc2nc3ncccc3cc2c1, C12H8N2:

Frequencies (harmonic, cm-1): 92, 109, 234, 249, 267, 390, 410, 427, 478, 487, 510, 546, 597, 605, 620, 674, 754, 754, 778, 793, 825, 832, 872, 920, 923, 950, 972, 981, 997, 1002, 1022, 1036, 1130, 1141, 1168, 1184, 1221, 1278, 1298, 1304, 1351, 1396, 1428, 1435, 1457, 1496, 1512, 1557, 1592, 1630, 1657, 1675, 3157, 3165, 3178, 3180, 3190, 3205, 3211, 3216
Zero-point energy: 106.5 kcal/mol
Entropy at 298.15 K (vibrations below 60 cm^-1 counted as 60): 395.6 J/(mol K)
Rotational constants (GHz): 2.186, 0.477, 0.391